# Calculated acidities of N#CC1CCCC(C(N)=O)C1 (gas phase, 298.15 K, ±2 kJ/mol)

ion formed,atom,deprotonation enthalpy (kJ/mol)
N#CC1CCCC(C([NH-])=O)C1,N,1475
N#CC1CCC[C-](C(N)=O)C1,C,1528
N#C[C-]1CCCC(C(N)=O)C1,C,1546